## Computed reaction enthalpies from bond strengths (gas phase, 298.15 K, bond dissociation enthalpies in kcal/mol, machine-learned potential, ±0.5 kcal/mol)

FC(F)C1C=CCC1 + CCl (chloromethane) → CF (fluoromethane) + FC(Cl)C1C=CCC1
Broken: F-C in FC(F)C1C=CCC1 121.9, C-Cl in CCl (chloromethane) 83.6
Formed: F-C in CF (fluoromethane) 110.3, C-Cl in FC(Cl)C1C=CCC1 86.6
ΔH = 205.5 - 196.9 = 8.6 kcal/mol